# Geometry of C=CC[C@H](O)[C@H](O)[N+](=O)[O-], C5H9NO4 (computed, isolated molecules, Å, at the energy minimum)

Rotational constants (GHz): 1.731, 1.150, 0.898

19
C=CC[C@H](O)[C@H](O)[N+](=O)[O-]
H -0.5816 0.6890 2.0738
C -0.9801 -0.4005 0.3114
O 1.9713 -0.6874 -1.1967
H 0.8813 0.1298 1.2757
C 0.0288 1.8950 0.4186
H -1.4736 -2.3690 -0.8960
H -0.8822 2.4755 0.3156
C 1.1712 2.3829 -0.0606
O 1.1458 -2.3426 -0.0623
O -1.1109 -1.8350 -1.6154
H 2.0955 1.8262 0.0156
C -0.1048 0.5667 1.1002
H -1.9231 0.0871 0.0591
C -0.3789 -0.8363 -1.0295
H -0.2396 -0.0107 -1.7192
H -0.5290 -2.0327 1.2549
O -1.3401 -1.5495 1.0550
N 1.0418 -1.3364 -0.7560
H 1.2081 3.3478 -0.5444